## Computed bond dissociation enthalpies (isolated molecules, 298.15 K, ±0.02 eV)

### OCCN=CCC1CC1

bond	radicals formed	bond dissociation enthalpy (eV)
C-H	OCCN=CCC1[CH]C1 + hydrogen atom, [H]	4.727
C-H	OCCN=CC[C]1CC1 + hydrogen atom, [H]	4.627
O-H	[O]CCN=CCC1CC1 + hydrogen atom, [H]	4.624
C-H	OCCN=[C]CC1CC1 + hydrogen atom, [H]	4.239
C-O	hydroxyl radical, [OH] + [CH2]CN=CCC1CC1	4.183
C-H	O[CH]CN=CCC1CC1 + hydrogen atom, [H]	4.113
C-C	[CH]=NCCO + [CH2]C1CC1	3.810
C-C	[CH2]C=NCCO + [CH]1CC1	3.784
C-H	OC[CH]N=CCC1CC1 + hydrogen atom, [H]	3.762
C-H	OCCN=C[CH]C1CC1 + hydrogen atom, [H]	3.674
C-C	[CH2]O + [CH2]N=CCC1CC1	3.346
C-N	[CH2]CO + [N]=CCC1CC1	3.339

### CCCN=CCN(C)C

bond	radicals formed	bond dissociation enthalpy (eV)
C-H	[CH2]CCN=CCN(C)C + hydrogen atom, [H]	4.404
C-H	C[CH]CN=CCN(C)C + hydrogen atom, [H]	4.329
C-H	CCCN=[C]CN(C)C + hydrogen atom, [H]	4.237
C-H	[CH2]N(C)CC=NCCC + hydrogen atom, [H]	4.053
C-C	methyl radical, [CH3] + [CH2]CN=CCN(C)C	3.925
C-H	CC[CH]N=CCN(C)C + hydrogen atom, [H]	3.760
C-C	[CH]=NCCC + [CH2]N(C)C	3.545
C-H	CCCN=C[CH]N(C)C + hydrogen atom, [H]	3.487
C-N	CCCN=CC[N]C + methyl radical, [CH3]	3.444
C-C	ethyl radical, [CH2]C + [CH2]N=CCN(C)C	3.386
C-N	[CH2]CC + CN(C)CC=[N]	3.272
C-N	[CH2]C=NCCC + C[N]C	2.964

### CS(=O)(=O)CN

bond	radicals formed	bond dissociation enthalpy (eV)
C-H	[CH2]S(=O)(=O)CN + hydrogen atom, [H]	4.529
N-H	CS(=O)(=O)C[NH] + hydrogen atom, [H]	4.428
C-N	[CH2]S(C)(=O)=O + amino radical, [NH2]	3.901
C-H	CS(=O)(=O)[CH]N + hydrogen atom, [H]	3.900
C-S	methyl radical, [CH3] + NC[S](=O)=O	3.007
C-S	C[S](=O)=O + [CH2]N	2.865

### C=CC=C(O)C(=O)S

bond	radicals formed	bond dissociation enthalpy (eV)
C-C	vinyl radical, [CH]=C + [CH]=C(O)C(=O)S	5.224
C-O	C=CC=[C]C(=O)S + hydroxyl radical, [OH]	4.975
C-H	[CH]=CC=C(O)C(=O)S + hydrogen atom, [H]	4.853
C-H	C=C[C]=C(O)C(=O)S + hydrogen atom, [H]	4.625
C-H	C=[C]C=C(O)C(=O)S + hydrogen atom, [H]	4.250
C-C	C=CC=[C]O + O=[C]S	4.203
S-H	C=CC=C(O)C(=O)[S] + hydrogen atom, [H]	3.851
O-H	C=CC=C([O])C(=O)S + hydrogen atom, [H]	3.482
C-S	C=CC=C(O)[C]=O + sulfanyl radical, [SH]	3.309